# Enthalpies of homolysis (computed, gas phase, 298.15 K, some bonds left out, ±0.02 eV)

## C1CN(C2CC2)CC(C2CC2)O1

bond	radicals formed	enthalpy of homolysis (eV)
C-N	C1COC(C2CC2)C[N]1 + [CH]1CC1	3.967
C-C	[CH]1CN(C2CC2)CCO1 + [CH]1CC1	4.259
C-H	[CH]1CN(C2CC2)CC(C2CC2)O1 + [H]	4.205
C-H	[CH]1COC(C2CC2)CN1C1CC1 + [H]	4.058
C-H	C1CN([C]2CC2)CC(C2CC2)O1 + [H]	4.330
C-H	[CH]1CC1N1CCOC(C2CC2)C1 + [H]	4.771
C-H	[CH]1C(C2CC2)OCCN1C1CC1 + [H]	4.058
C-H	C1CN(C2CC2)C[C](C2CC2)O1 + [H]	4.104
C-H	C1CN(C2CC2)CC([C]2CC2)O1 + [H]	4.673
C-H	[CH]1CC1C1CN(C2CC2)CCO1 + [H]	4.721

## C1CN(C2CC2)CCO1

bond	radicals formed	enthalpy of homolysis (eV)
C-N	C1COCC[N]1 + [CH]1CC1	3.971
C-H	[CH]1CN(C2CC2)CCO1 + [H]	4.210
C-H	[CH]1COCCN1C1CC1 + [H]	4.059
C-H	C1CN([C]2CC2)CCO1 + [H]	4.332
C-H	[CH]1CC1N1CCOCC1 + [H]	4.749

## C1COC(C2CC2)CN1

bond	radicals formed	enthalpy of homolysis (eV)
C-C	[CH]1CNCCO1 + [CH]1CC1	4.262
C-H	[CH]1COC(C2CC2)CN1 + [H]	4.029
C-H	[CH]1CNCC(C2CC2)O1 + [H]	4.209
C-H	C1CO[C](C2CC2)CN1 + [H]	4.096
C-H	C1COC([C]2CC2)CN1 + [H]	4.671
C-H	[CH]1CC1C1CNCCO1 + [H]	4.727
C-H	[CH]1NCCOC1C1CC1 + [H]	4.029
N-H	C1COC(C2CC2)C[N]1 + [H]	4.098

## C1COCCN1

bond	radicals formed	enthalpy of homolysis (eV)
C-H	[CH]1COCCN1 + [H]	3.999
C-H	[CH]1CNCCO1 + [H]	4.183
N-H	C1COCC[N]1 + [H]	4.072

## C=CC1CN(Br)CCO1

bond	radicals formed	enthalpy of homolysis (eV)
C-C	[CH]=C + BrN1C[CH]OCC1	4.299
Br-N	C=CC1C[N]CCO1 + [Br]	2.082
C-H	[CH]=CC1CN(Br)CCO1 + [H]	4.841
C-H	C=[C]C1CN(Br)CCO1 + [H]	4.767
C-H	C=C[C]1CN(Br)CCO1 + [H]	3.592
C-H	C=CC1CN(Br)C[CH]O1 + [H]	4.224

## C=CC1CN(C#N)CCO1

bond	radicals formed	enthalpy of homolysis (eV)
C-C	[CH]=C + N#CN1C[CH]OCC1	4.314
C-N	C=CC1C[N]CCO1 + [C]#N	4.747
C-H	[CH]=CC1CN(C#N)CCO1 + [H]	4.843
C-H	C=[C]C1CN(C#N)CCO1 + [H]	4.771
C-H	C=C[C]1CN(C#N)CCO1 + [H]	3.623
C-H	C=CC1[CH]N(C#N)CCO1 + [H]	4.186
C-H	C=CC1CN(C#N)[CH]CO1 + [H]	4.157
C-H	C=CC1CN(C#N)C[CH]O1 + [H]	4.242